## Bonds broken and formed (calculated, isolated molecules, 298.15 K, bond dissociation enthalpies in kJ/mol, ±2 kJ/mol)

COC(=O)CC#CCC(=O)OC + S (hydrogen sulfide) → COC(=O)CS + C#CCC(=O)OC; broken C-C in COC(=O)CC#CCC(=O)OC 499, S-H in S (hydrogen sulfide) 380; formed C-S in COC(=O)CS 289, C-H in C#CCC(=O)OC 560; ΔH 879 - 849 = 30 kJ/mol

COC(=O)CC#CCN + N (ammonia) → NCN + C#CCC(=O)OC; broken C-C in COC(=O)CC#CCN 492, N-H in N (ammonia) 449; formed C-N in NCN 342, C-H in C#CCC(=O)OC 560; ΔH 941 - 902 = 39 kJ/mol

COC(=O)CC#CCN(C)C + [H][H] (hydrogen) → COC=O (methyl formate) + CC#CCN(C)C; broken C-C in COC(=O)CC#CCN(C)C 334, H-H in [H][H] (hydrogen) 435; formed C-H in COC=O (methyl formate) 416, C-H in CC#CCN(C)C 380; ΔH 769 - 796 = -27 kJ/mol

COC(=O)CC#CCOC(C)=O + S (hydrogen sulfide) → CC(=O)OCS + C#CCC(=O)OC; broken C-C in COC(=O)CC#CCOC(C)=O 509, S-H in S (hydrogen sulfide) 380; formed C-S in CC(=O)OCS 312, C-H in C#CCC(=O)OC 560; ΔH 889 - 872 = 17 kJ/mol